# Reaction enthalpies from bond strengths, computed (gas phase, 298.15 K, bond dissociation enthalpies in kcal/mol, from a machine-learned potential, ±0.6 kcal/mol)

CC(=O)ON1CCC(C=O)CC1=O + O -> CC(=O)ON1CCC(O)CC1=O + C=O: ΔH 17.1 kcal/mol
  broken: C-C in CC(=O)ON1CCC(C=O)CC1=O 82.2, O-H in O 118.6
  formed: C-O in CC(=O)ON1CCC(O)CC1=O 95.6, C-H in C=O 88.1